Calculated reaction thermochemistry (isolated molecules, 298.15 K, machine-learned potential, ±0.9 kcal/mol):

reaction: type, reaction enthalpy (kcal/mol), ΔG (kcal/mol)
COc1ccc(C(CC=O)Cc2cccs2)cc1 + ClCl ⇌ COc1ccc(C(CC=O)Cc2cccs2)cc1Cl + Cl: chlorination of the aromatic ring, -27.3, -26.8
COc1ccc(C(CO)CC=O)cc1 + C ⇌ COc1ccc(C)cc1 + O=CCCCO: exchange of groups with methane, 3.9, 0.4
COc1ccc(CC(C)CC=O)cc1 + O[N+](=O)[O-] ⇌ COc1ccc(CC(C)CC=O)c([N+](=O)[O-])c1 + O: nitration of the aromatic ring with nitric acid, -28.5, -26.7